Tautomeric equilibria, calculated (gas phase, 298.15 K, machine-learned potential, ±2 kJ/mol)

tautomer A,tautomer B,ΔH (A to B) (kJ/mol),ΔG (A to B) (kJ/mol),B at equilibrium (%)
CCC=C(O)OC(O)=COc1ccccc1,CCCC(=O)OC(=O)COc1ccccc1,-177,-174,>99
CCC=C(O)OC(=O)COc1ccccc1,CCCC(=O)OC(=O)COc1ccccc1,-71,-74,>99
CCCC(=O)OC(O)=COc1ccccc1,CCCC(=O)OC(=O)COc1ccccc1,-74,-71,>99
C=C(O)OC(=O)CCC,CCCC(=O)OC(C)=O,-73,-77,>99
CCC=C(O)OC(C)=O,CCCC(=O)OC(C)=O,-68,-67,>99
C=C(O)OC(O)=CCC,CCCC(=O)OC(C)=O,-178,-180,>99
CN(C)C=C(O)OC(O)=CC(C)(C)C,CN(C)CC(=O)OC(=O)CC(C)(C)C,-177,-173,>99
CN(C)CC(=O)OC(O)=CC(C)(C)C,CN(C)CC(=O)OC(=O)CC(C)(C)C,-88,-87,>99
CN(C)C=C(O)OC(=O)CC(C)(C)C,CN(C)CC(=O)OC(=O)CC(C)(C)C,-68,-66,>99
CN(C)CC(=O)OC(O)C=N,CN(C)CC(=O)OC(=O)CN,-57,-59,>99
CN(C)C=C(O)OC(O)=CN,CN(C)CC(=O)OC(=O)CN,-158,-161,>99
CN(C)C=C(O)OC(O)C=N,CN(C)CC(=O)OC(=O)CN,-149,-150,>99
CN(C)CC(=O)OC(O)=CN,CN(C)CC(=O)OC(=O)CN,-70,-71,>99
CN(C)C=C(O)OC(O)=COC(F)(F)F,CN(C)CC(=O)OC(=O)COC(F)(F)F,-161,-159,>99
CN(C)CC(=O)OC(O)=COC(F)(F)F,CN(C)CC(=O)OC(=O)COC(F)(F)F,-84,-83,>99
CN(C)C=C(O)OC(=O)COC(F)(F)F,CN(C)CC(=O)OC(=O)COC(F)(F)F,-70,-66,>99
CN(C)CC(=O)OC(O)=Cc1ccco1,CN(C)CC(=O)OC(=O)Cc1ccco1,-63,-62,>99
CN(C)C=C(O)OC(O)=Cc1ccco1,CN(C)CC(=O)OC(=O)Cc1ccco1,-143,-142,>99
CN(C)C=C(O)OC(=O)Cc1ccco1,CN(C)CC(=O)OC(=O)Cc1ccco1,-72,-68,>99
COC(O)=CC(=O)OC(=O)C=CO,COC(=O)CC(=O)OC(=O)CC=O,-51,-56,>99
COC(O)=CC(=O)OC(O)=CC=O,COC(=O)CC(=O)OC(=O)CC=O,-67,-76,>99
COC(=O)C=C(O)OC(O)=CC=O,COC(=O)CC(=O)OC(=O)CC=O,-75,-86,>99
COC(O)=CC(=O)OC(=O)CC=O,COC(=O)CC(=O)OC(=O)CC=O,-38,-40,>99
COC(O)=CC(=O)OC(O)=CF,COC(=O)CC(=O)OC(=O)CF,-115,-119,>99
COC(=O)C=C(O)OC(O)=CF,COC(=O)CC(=O)OC(=O)CF,-119,-122,>99
COC(O)=CC(=O)OC(=O)CF,COC(=O)CC(=O)OC(=O)CF,-38,-42,>99
COC(=O)C=C(O)OC(=O)CF,COC(=O)CC(=O)OC(=O)CF,-32,-33,>99
COC(O)=CC(=O)OC(O)=CSC,COC(=O)CC(=O)OC(=O)CSC,-106,-109,>99
COC(O)=CC(=O)OC(=O)CSC,COC(=O)CC(=O)OC(=O)CSC,-37,-38,>99
COC(=O)CC(=O)OC(O)=CSC,COC(=O)CC(=O)OC(=O)CSC,-65,-62,>99
COC(=O)C=C(O)OC(O)=CSC,COC(=O)CC(=O)OC(=O)CSC,-110,-113,>99
COC=C(O)OC(O)=CC(=O)OC,COCC(=O)OC(=O)CC(=O)OC,-109,-111,>99
COCC(=O)OC(=O)C=C(O)OC,COCC(=O)OC(=O)CC(=O)OC,-37,-41,>99
COCC(=O)OC(O)=CC(=O)OC,COCC(=O)OC(=O)CC(=O)OC,-28,-31,>99
COC=C(O)OC(=O)CC(=O)OC,COCC(=O)OC(=O)CC(=O)OC,-76,-74,>99
COC=C(O)OC(O)C=N,COCC(=O)OC(=O)CN,-147,-148,>99
COCC(=O)OC(O)=CN,COCC(=O)OC(=O)CN,-64,-65,>99
COCC(=O)OC(O)C=N,COCC(=O)OC(=O)CN,-51,-52,>99
COC=C(O)OC(O)=CN,COCC(=O)OC(=O)CN,-172,-169,>99
C=C(O)CCC(=O)OC(O)=CCOC,COCCC(=O)OC(=O)CCC(C)=O,-113,-122,>99
COCC=C(O)OC(O)=CCC(C)=O,COCCC(=O)OC(=O)CCC(C)=O,-164,-167,>99
COCC=C(O)OC(O)=CC=C(C)O,COCCC(=O)OC(=O)CCC(C)=O,-193,-201,>99
C=C(O)CC=C(O)OC(O)=CCOC,COCCC(=O)OC(=O)CCC(C)=O,-215,-223,>99